## Bond strengths of CN(C)c1cc([N+](=O)[O-])on1 (calculated, gas phase, 298.15 K, machine-learned potential, ±0.02 eV)

bond: radicals formed; bond dissociation enthalpy (eV)
C-N: CN(C)c1c[c]on1 + O=[N+][O-]; 3.048
C-N: [CH3] (methyl radical) + C[N]c1cc([N+](=O)[O-])on1; 3.342
C-H: [CH2]N(C)c1cc([N+](=O)[O-])on1 + [H] (hydrogen atom); 4.019
C-N: C[N]C + O=[N+]([O-])c1c[c]no1; 4.556
C-H: CN(C)c1[c]c([N+](=O)[O-])on1 + [H] (hydrogen atom); 5.286